## Conformers, calculated (isolated molecules, atoms numbered as in the SMILES, hydrogens last, ±0.1 kcal/mol)

### C[S@@](=O)[C@@H]1C(=O)N[C@@H]1[Si](C)(C)C

{"conformer": "1", "shape": "C1-S2-C4-C5 -64°; N7-C8-Si9-C10 92°", "relative_energy_kcal_per_mol": 0.00}
{"conformer": "2", "shape": "C1-S2-C4-C5 24°; N7-C8-Si9-C10 176°", "relative_energy_kcal_per_mol": 1.84}

### C=CC[C@@H](O)CO

{"conformer": "1", "shape": "C1-C2-C3-C4 -107°; C2-C3-C4-O5 60°; C3-C4-O5-H14 -40°; C3-C4-C6-O7 -62°; C4-C6-O7-H17 -52°", "relative_energy_kcal_per_mol": 0.00}
{"conformer": "2", "shape": "C1-C2-C3-C4 -118°; C2-C3-C4-O5 -63°; C3-C4-O5-H14 95°; C3-C4-C6-O7 -77°; C4-C6-O7-H17 71°; hydrogen bond O5-H···O7 2.15 Å", "relative_energy_kcal_per_mol": 1.20}
{"conformer": "3", "shape": "C1-C2-C3-C4 121°; C2-C3-C4-O5 173°; C3-C4-O5-H14 168°; C3-C4-C6-O7 -176°; C4-C6-O7-H17 171°; hydrogen bond O5-H···O7 2.21 Å", "relative_energy_kcal_per_mol": 1.36}
{"conformer": "4", "shape": "C1-C2-C3-C4 15°; C2-C3-C4-O5 65°; C3-C4-O5-H14 -53°; C3-C4-C6-O7 -179°; C4-C6-O7-H17 50°", "relative_energy_kcal_per_mol": 1.44}
{"conformer": "5", "shape": "C1-C2-C3-C4 123°; C2-C3-C4-O5 63°; C3-C4-O5-H14 170°; C3-C4-C6-O7 -177°; C4-C6-O7-H17 167°; hydrogen bond O5-H···O7 2.24 Å", "relative_energy_kcal_per_mol": 1.44}

### O=C(O[C@@H]1C[C@@H]2CCCN[C@@H]2S1)c1cccs1

{"conformer": "1", "shape": "O1-C2-O3-C4 1°; C2-O3-C4-C5 -170°; O1-C2-C13-C14 2°; C5 on C6 axial; S12 on C11 equatorial", "relative_energy_kcal_per_mol": 0.00}
{"conformer": "2", "shape": "O1-C2-O3-C4 2°; C2-O3-C4-C5 -169°; O1-C2-C13-C14 -176°; C5 on C6 axial; S12 on C11 equatorial", "relative_energy_kcal_per_mol": 0.23}
{"conformer": "3", "shape": "O1-C2-O3-C4 2°; C2-O3-C4-C5 -79°; O1-C2-C13-C14 180°; C5 on C6 axial; S12 on C11 equatorial", "relative_energy_kcal_per_mol": 1.27}
{"conformer": "4", "shape": "O1-C2-O3-C4 1°; C2-O3-C4-C5 -82°; O1-C2-C13-C14 0°; C5 on C6 equatorial; S12 on C11 axial", "relative_energy_kcal_per_mol": 1.31}
{"conformer": "5", "shape": "O1-C2-O3-C4 1°; C2-O3-C4-C5 -83°; O1-C2-C13-C14 -180°; C5 on C6 equatorial; S12 on C11 axial", "relative_energy_kcal_per_mol": 1.57}

### O=C(O[C@@H]1C[C@@H]2CCCN[C@H]2S1)c1cccs1

{"conformer": "1", "shape": "O1-C2-O3-C4 2°; C2-O3-C4-C5 -169°; O1-C2-C13-C14 2°; C5 on C6 equatorial; S12 on C11 equatorial", "relative_energy_kcal_per_mol": 0.00}
{"conformer": "2", "shape": "O1-C2-O3-C4 3°; C2-O3-C4-C5 -80°; O1-C2-C13-C14 -178°; C5 on C6 equatorial; S12 on C11 equatorial", "relative_energy_kcal_per_mol": 0.85}
{"conformer": "3", "shape": "O1-C2-O3-C4 2°; C2-O3-C4-C5 -79°; O1-C2-C13-C14 0°; C5 on C6 equatorial; S12 on C11 equatorial", "relative_energy_kcal_per_mol": 1.19}
{"conformer": "4", "shape": "O1-C2-O3-C4 2°; C2-O3-C4-C5 -79°; O1-C2-C13-C14 -179°; C5 on C6 equatorial; S12 on C11 equatorial", "relative_energy_kcal_per_mol": 1.28}

### O=C(O[C@@H]1C[C@H]2CCCN[C@@H]2S1)c1cccs1

{"conformer": "1", "shape": "O1-C2-O3-C4 3°; C2-O3-C4-C5 -172°; O1-C2-C13-C14 -178°; C5 on C6 equatorial; S12 on C11 equatorial", "relative_energy_kcal_per_mol": 0.00}
{"conformer": "2", "shape": "O1-C2-O3-C4 2°; C2-O3-C4-C5 -85°; O1-C2-C13-C14 1°; C5 on C6 equatorial; S12 on C11 equatorial", "relative_energy_kcal_per_mol": 0.05}
{"conformer": "3", "shape": "O1-C2-O3-C4 3°; C2-O3-C4-C5 -84°; O1-C2-C13-C14 -177°; C5 on C6 equatorial; S12 on C11 equatorial", "relative_energy_kcal_per_mol": 0.23}
{"conformer": "4", "shape": "O1-C2-O3-C4 2°; C2-O3-C4-C5 -86°; O1-C2-C13-C14 -179°; C5 on C6 equatorial; S12 on C11 equatorial", "relative_energy_kcal_per_mol": 0.24}
{"conformer": "5", "shape": "O1-C2-O3-C4 2°; C2-O3-C4-C5 -85°; O1-C2-C13-C14 1°; C5 on C6 equatorial; S12 on C11 equatorial", "relative_energy_kcal_per_mol": 0.81}

### C=C(CO/C=C\C)C1CCC1

{"conformer": "1", "shape": "C1-C2-C3-O4 130°; C2-C3-O4-C5 -67°; C3-O4-C5-C6 161°; C1-C2-C8-C9 13°", "relative_energy_kcal_per_mol": 0.00}
{"conformer": "2", "shape": "C1-C2-C3-O4 -122°; C2-C3-O4-C5 71°; C3-O4-C5-C6 -162°; C1-C2-C8-C9 6°", "relative_energy_kcal_per_mol": 0.12}
{"conformer": "3", "shape": "C1-C2-C3-O4 2°; C2-C3-O4-C5 77°; C3-O4-C5-C6 -175°; C1-C2-C8-C9 8°", "relative_energy_kcal_per_mol": 0.68}
{"conformer": "4", "shape": "C1-C2-C3-O4 126°; C2-C3-O4-C5 -73°; C3-O4-C5-C6 166°; C1-C2-C8-C9 150°", "relative_energy_kcal_per_mol": 0.80}
{"conformer": "5", "shape": "C1-C2-C3-O4 127°; C2-C3-O4-C5 178°; C3-O4-C5-C6 -161°; C1-C2-C8-C9 14°", "relative_energy_kcal_per_mol": 0.94}